**Conformers (computed, isolated molecules, atoms numbered as in the SMILES, hydrogens last, ±0.1 kcal/mol)**

CN[C@@H]1CC[C@H](O)[C@@H](S(N)(=O)=O)[C@H]([Si](C)(C)C)C1:

{"conformer": "1", "shape": "C1-N2-C3-C4 -157°; C5-C6-O7-H29 -176°; C6-C8-S9-N10 66°; C8-S9-N10-H31 117°; C8-C13-Si14-C15 -4°; hydrogen bond O7-H···O11 1.91 Å", "relative_energy_kcal_per_mol": 0.00}
{"conformer": "2", "shape": "C1-N2-C3-C4 -67°; C5-C6-O7-H29 57°; C6-C8-S9-N10 -164°; C8-S9-N10-H31 -128°; C8-C13-Si14-C15 53°", "relative_energy_kcal_per_mol": 0.97}
{"conformer": "3", "shape": "C1-N2-C3-C4 -69°; C5-C6-O7-H29 55°; C6-C8-S9-N10 -51°; C8-S9-N10-H31 122°; C8-C13-Si14-C15 -67°", "relative_energy_kcal_per_mol": 1.81}
{"conformer": "4", "shape": "C1-N2-C3-C4 69°; C5-C6-O7-H29 57°; C6-C8-S9-N10 -164°; C8-S9-N10-H31 104°; C8-C13-Si14-C15 170°", "relative_energy_kcal_per_mol": 1.95}

C=Cc1cc(NC(=O)Nc2cncnn2)cnc1P(C)C:

{"conformer": "1", "shape": "C1-C2-C3-C4 22°; C4-C5-N6-C7 -2°; C5-N6-C7-O8 0°; N6-C7-N9-C10 1°; C7-N9-C10-C11 -180°; hydrogen bond N6-H···N15 1.88 Å", "relative_energy_kcal_per_mol": 0.00}
{"conformer": "2", "shape": "C1-C2-C3-C4 30°; C4-C5-N6-C7 -179°; C5-N6-C7-O8 -1°; N6-C7-N9-C10 -1°; C7-N9-C10-C11 -179°; hydrogen bond N6-H···N15 1.88 Å", "relative_energy_kcal_per_mol": 0.52}
{"conformer": "3", "shape": "C1-C2-C3-C4 26°; C4-C5-N6-C7 180°; C5-N6-C7-O8 0°; N6-C7-N9-C10 0°; C7-N9-C10-C11 -179°; hydrogen bond N6-H···N15 1.88 Å", "relative_energy_kcal_per_mol": 0.87}
{"conformer": "4", "shape": "C1-C2-C3-C4 152°; C4-C5-N6-C7 1°; C5-N6-C7-O8 1°; N6-C7-N9-C10 0°; C7-N9-C10-C11 179°; hydrogen bond N6-H···N15 1.89 Å", "relative_energy_kcal_per_mol": 2.36}
{"conformer": "5", "shape": "C1-C2-C3-C4 152°; C4-C5-N6-C7 -178°; C5-N6-C7-O8 0°; N6-C7-N9-C10 -1°; C7-N9-C10-C11 -179°; hydrogen bond N6-H···N15 1.89 Å", "relative_energy_kcal_per_mol": 3.09}